# Conformers of N#Cc1cncnc1NS(=O)(=O)[C@H]1CNCC[C@@H]1C(N)=O (calculated, isolated molecules, atoms numbered as in the SMILES, hydrogens last, ±0.4 kJ/mol)

conformer,shape,energy above the lowest (kJ/mol)
1,N7-C8-N9-S10 -138°; C8-N9-S10-O11 140°; N9-S10-C13-C14 158°; C17-C18-C19-N20 129°; C18-C19-N20-H34 -180°; S10 on C13 equatorial; C19 on C18 equatorial,0.0
2,N7-C8-N9-S10 -116°; C8-N9-S10-O11 102°; N9-S10-C13-C14 -41°; C17-C18-C19-N20 99°; C18-C19-N20-H34 176°; S10 on C13 equatorial; C19 on C18 equatorial; hydrogen bond N20-H···N1 2.12 Å,5.4
3,N7-C8-N9-S10 4°; C8-N9-S10-O11 -180°; N9-S10-C13-C14 176°; C17-C18-C19-N20 -55°; C18-C19-N20-H34 173°; S10 on C13 equatorial; C19 on C18 equatorial,8.3
4,N7-C8-N9-S10 36°; C8-N9-S10-O11 166°; N9-S10-C13-C14 168°; C17-C18-C19-N20 -179°; C18-C19-N20-H34 -5°; S10 on C13 axial; C19 on C18 axial,12.9
5,N7-C8-N9-S10 -133°; C8-N9-S10-O11 135°; N9-S10-C13-C14 171°; C17-C18-C19-N20 -80°; C18-C19-N20-H34 176°; hydrogen bond N20-H···N15 2.06 Å,18.6